Calculated proton affinities of CC(C)(C)c1ncncc1S(=O)(=O)Nc1ccccc1 (gas phase, 298.15 K, ±0.03 eV)

ion formed: atom, proton affinity (eV)
CC(C)(C)c1[nH+]cncc1S(=O)(=O)Nc1ccccc1: N, 9.417
CC(C)(C)c1nc[nH+]cc1S(=O)(=O)Nc1ccccc1: N, 9.374
CC(C)(C)c1ncncc1S(=O)(=[OH+])Nc1ccccc1: O, 8.358